Heats of reaction (calculated, isolated molecules, 298.15 K, ±3 kJ/mol)

| reaction | type | reaction enthalpy (kJ/mol) |
| --- | --- | --- |
| CCC(N)C(N)=O + O (water) ⇌ CCC(N)C(=O)O + N (ammonia) | hydrolysis of the C(=O)-N bond | 10.0 |
| CCC(N)C(N)=O + ClCl (chlorine) ⇌ CC(Cl)C(N)C(N)=O + Cl (hydrogen chloride) | chlorination of a saturated carbon | -135.4 |
| Nc1ccc(C2OC2CC(=O)O)cc1 + O[N+](=O)[O-] (nitric acid) ⇌ Nc1ccc(C2OC2CC(=O)O)c([N+](=O)[O-])c1 + O (water) | nitration of the aromatic ring with nitric acid | -122.2 |
| Nc1ccc(C2OC2CC(=O)O)cc1 + C (methane) ⇌ CC(=O)O (acetic acid) + CC1OC1c1ccc(N)cc1 | exchange of groups with methane | 5.2 |
| CC#CCN=NC + C (methane) ⇌ C#CC (propyne) + CCN=NC | exchange of groups with methane | 12.8 |
| CC#CCN=NC + ClCl (chlorine) ⇌ CC#CC(Cl)N=NC + Cl (hydrogen chloride) | chlorination of a saturated carbon | -111.5 |
| CS(=O)(=O)c1cocc1S + ClCl (chlorine) ⇌ O=S(=O)(CCl)c1cocc1S + Cl (hydrogen chloride) | chlorination of a saturated carbon | -96.0 |
| CS(=O)(=O)c1cocc1S + ClCl (chlorine) ⇌ CS(=O)(=O)c1coc(Cl)c1S + Cl (hydrogen chloride) | chlorination of the aromatic ring | -107.9 |
| O=CC(=O)C(F)F + [H][H] (hydrogen) ⇌ O=C(CO)C(F)F | hydrogenation of the C=O bond | -111.5 |
| O=CC(=O)C(F)F + CO (methanol) ⇌ COC(O)(C=O)C(F)F | addition of methanol to the carbonyl group | -80.5 |
| ClCC1C=CC=CC=C1 + C (methane) ⇌ CC1C=CC=CC=C1 + CCl (chloromethane) | exchange of groups with methane | 17.9 |
| ClCC1C=CC=CC=C1 + Br (hydrogen bromide) ⇌ ClCC1C=CC=CC(Br)C1 | addition of hydrogen bromide to the C=C bond | -46.7 |
| CN(C)C(O)OB(O)n1nnnc1CC=NO + ClCl (chlorine) ⇌ CN(C)C(O)OB(O)n1nnnc1C(Cl)C=NO + Cl (hydrogen chloride) | chlorination of a saturated carbon | -99.6 |
| CN(C)C(O)OB(O)n1nnnc1CC=NO + C (methane) ⇌ CC=NO + Cc1nnnn1B(O)OC(O)N(C)C | exchange of groups with methane | 9.4 |